## Electron affinities of radicals, computed (isolated molecules, 298.15 K, from a machine-learned potential, ±0.5 kcal/mol)

radical: anion; electron affinity (kcal/mol)
C[N]CCN: C[N-]CCN; 20.4
CNCC[NH]: CNCC[NH-]; 21.4
CC(C)(C)C=C[CH]C=O: CC(C)(C)C=C[CH-]C=O; 42.1
O=C(OO)[C]1CCCC1: O=C(OO)[C-]1CCCC1; 42.6
CC1([CH]C#N)OCCO1: CC1([CH-]C#N)OCCO1; 43.2
[O]CCC1=NCCO1: [O-]CCC1=NCCO1; 46.7
[O]OC(=O)C1CCCC1: O=C(O[O-])C1CCCC1; 55.9
[CH2]C(=O)C=N: [CH2-]C(=O)C=N; 56.4
COC(=O)[C](C)C(=O)O: COC(=O)[C-](C)C(=O)O; 69.6
[C]#CC1CCCCO1: [C-]#CC1CCCCO1; 72.4
COC(=O)C(C)C([O])=O: COC(=O)C(C)C(=O)[O-]; 86.9